# Conformers of CCO[C@@H]1CCCC[C@H](NS(=O)(=O)[C@H]2C[C@@H]2C(C)(C)C)C1 (calculated, isolated molecules, atoms numbered as in the SMILES, hydrogens last, machine-learned potential, ±0.004 eV)

conformer: shape | relative energy (eV)
1: C1-C2-O3-C4 -168°; C2-O3-C4-C5 -72°; C8-C9-N10-S11 144°; C9-N10-S11-O12 -53°; N10-S11-C14-C15 82° | 0.000
2: C1-C2-O3-C4 85°; C2-O3-C4-C5 -150°; C8-C9-N10-S11 150°; C9-N10-S11-O12 9°; N10-S11-C14-C15 -38°; hydrogen bond N10-H···O3 2.10 Å | 0.015
3: C1-C2-O3-C4 -77°; C2-O3-C4-C5 -70°; C8-C9-N10-S11 143°; C9-N10-S11-O12 24°; N10-S11-C14-C15 87° | 0.065
4: C1-C2-O3-C4 179°; C2-O3-C4-C5 -158°; C8-C9-N10-S11 81°; C9-N10-S11-O12 -11°; N10-S11-C14-C15 -31° | 0.088